## Reaction enthalpies from bond strengths (computed, isolated molecules, 298.15 K, bond dissociation enthalpies in kJ/mol, ±2 kJ/mol)

CSC1CCN(C(C)=O)C1 + chloromethane (CCl) -> dimethyl sulfide (CSC) + CC(=O)N1CCC(Cl)C1; broken S-C in CSC1CCN(C(C)=O)C1 301, C-Cl in chloromethane (CCl) 350; formed S-C in dimethyl sulfide (CSC) 304, C-Cl in CC(=O)N1CCC(Cl)C1 352; ΔH 651 - 656 = -5 kJ/mol